## Isomers (computed, gas phase, 298.15 K)

### C13H22N2O2 (±1.1 kJ/mol)

isomer,enthalpy above the lowest of these (kJ/mol)
O=C(NC1CCCC1)N[C@H]1CC[C@H]2OCC[C@@H]21,53
O=C(NC1CCCC1)N[C@H]1CC[C@H]2OCC[C@H]21,2
O=C(NC1CCCC1)N[C@H]1CC[C@@H]2OCC[C@H]12,0
O=C(NC1CCCC1)N[C@H]1CC[C@@H]2OCC[C@@H]12,54

### C4H12O4SSi (±1.9 kJ/mol)

isomer,enthalpy above the lowest of these (kJ/mol)
COCCO[SiH2]S(C)(=O)=O,107
CS(=O)(=O)C[C@H](O)[C@@H](O)[SiH3],164
CS(=O)(=O)CO[SiH2]CCO,41
CS(=O)(=O)[SiH2]OCCCO,55
C[Si](C)(C)COS(=O)(=O)O,0

### C11H19NO (±1 kJ/mol)

isomer,enthalpy above the lowest of these (kJ/mol)
C=C/C=C(/C(=O)C(C)(C)C)N(C)C,14
C=C/C=C(\C(=O)C(C)(C)C)N(C)C,0

### C14H20N4OS (±1.3 kJ/mol)

isomer,enthalpy above the lowest of these (kJ/mol)
O=C(Nc1cnnnc1)[C@H]1CCCC[C@H]2CCSC[C@H]21,21
O=C(Nc1cnnnc1)[C@H]1CCCC[C@@H]2CCSC[C@H]21,2
O=C(Nc1cnnnc1)[C@H]1CCCC[C@@H]2CCSC[C@@H]21,0
O=C(Nc1cnnnc1)[C@H]1CCCC[C@H]2CCSC[C@@H]21,3

### C18H17N3 (±1.3 kJ/mol)

isomer,enthalpy above the lowest of these (kJ/mol)
CC(C)c1cccc(/N=C/c2cnc3ccccc3n2)c1,0
CC(C)c1cccc(/N=C\c2cnc3ccccc3n2)c1,18

### C9H7ClN2O2 (±1 kJ/mol)

isomer,enthalpy above the lowest of these (kJ/mol)
O=C1NC(=O)[C@H](c2ccncc2)[C@H]1Cl,0
O=C1NC(=O)[C@H](c2ccncc2)[C@@H]1Cl,5

### C8H16N2O3S (±1 kJ/mol)

isomer,enthalpy above the lowest of these (kJ/mol)
CNCO[C@H]1CSCC[C@H]([N+](=O)[O-])C1,0
CNCO[C@H]1CSCC[C@@H]([N+](=O)[O-])C1,4

### C7H11FO2 (±0.8 kJ/mol)

isomer,enthalpy above the lowest of these (kJ/mol)
O=C(/C=C\CCO)CCF,0
O=C(/C=C/CCO)CCF,2